**Calculated geometry and vibrations of CC(=O)CCC(=O)OC(=O)CS(C)(=O)=O, C8H12O6S (gas phase, Å, at the energy minimum)**

27
CC(=O)CCC(=O)OC(=O)CS(C)(=O)=O C8H12O6S
C 1.871 1.590 -1.047
H -0.070 -2.075 2.742
C -2.257 -0.531 -1.097
C -1.047 -1.315 1.007
H -0.811 -3.316 1.700
H 2.833 1.409 -1.521
C 0.860 1.924 1.567
H -0.121 1.620 1.216
O -0.412 1.024 -1.216
C 0.816 0.776 -1.742
H -0.407 -1.697 -0.983
H 0.689 -2.532 1.201
O 1.024 -0.018 -2.611
S 2.107 1.080 0.656
O -1.441 -0.313 1.565
H -2.761 0.023 -0.301
C -1.516 0.471 -1.921
H 1.636 2.652 -1.059
H -3.007 -0.974 -1.745
H 1.025 2.994 1.475
H 1.002 1.607 2.598
O -1.783 0.866 -3.007
C -0.257 -2.376 1.716
H -1.837 -2.564 -0.508
C -1.357 -1.585 -0.454
O 3.382 1.590 1.056
O 1.842 -0.330 0.711

Frequencies (harmonic, cm-1): 29, 36, 47, 64, 67, 98, 111, 124, 140, 183, 202, 218, 250, 260, 281, 333, 360, 394, 431, 452, 468, 500, 546, 591, 602, 672, 702, 727, 773, 798, 836, 849, 913, 926, 965, 987, 993, 1007, 1033, 1087, 1118, 1144, 1182, 1205, 1229, 1256, 1269, 1301, 1362, 1363, 1378, 1385, 1406, 1441, 1456, 1459, 1462, 1465, 1474, 1487, 1772, 1810, 1881, 3045, 3050, 3053, 3065, 3087, 3092, 3128, 3143, 3165, 3167, 3169, 3192
Zero-point energy: 537 kJ/mol
Entropy at 298.15 K (vibrations below 60 cm^-1 counted as 60): 549.4 J/(mol K)
Rotational constants (GHz): 0.700, 0.489, 0.352